Enthalpies of homolysis of N#CCC(=O)OCCO, computed (gas phase, 298.15 K, from a machine-learned potential, ±2 kJ/mol):

| bond | radicals formed | enthalpy of homolysis (kJ/mol) |
| --- | --- | --- |
| C-C | [C]#N + [CH2]C(=O)OCCO | 474 |
| C-C | [CH2]C#N + O=[C]OCCO | 349 |
| C-O | N#CC[C]=O + [O]CCO | 423 |
| C-O | N#CCC([O])=O + [CH2]CO | 389 |
| C-C | [CH2]OC(=O)CC#N + [CH2]O | 370 |
| C-O | [CH2]COC(=O)CC#N + [OH] | 401 |
| C-H | N#C[CH]C(=O)OCCO + [H] | 381 |
| C-H | N#CCC(=O)O[CH]CO + [H] | 422 |
| C-H | N#CCC(=O)OC[CH]O + [H] | 385 |
| O-H | N#CCC(=O)OCC[O] + [H] | 449 |